## Conformers of C=C[C@H](Cl)C[C@@H](C=C)c1cccs1 (computed, isolated molecules, atoms numbered as in the SMILES, hydrogens last, from a machine-learned potential, ±0.1 kcal/mol)

{"conformer": "1", "shape": "C1-C2-C3-Cl4 -119°; C2-C3-C5-C6 -64°; C3-C5-C6-C7 179°; C5-C6-C7-C8 -115°; C5-C6-C9-C10 123°", "delta_e_kcal_per_mol": 0.00}
{"conformer": "2", "shape": "C1-C2-C3-Cl4 -118°; C2-C3-C5-C6 -177°; C3-C5-C6-C7 61°; C5-C6-C7-C8 -113°; C5-C6-C9-C10 -64°", "delta_e_kcal_per_mol": 0.82}
{"conformer": "3", "shape": "C1-C2-C3-Cl4 3°; C2-C3-C5-C6 -173°; C3-C5-C6-C7 61°; C5-C6-C7-C8 -111°; C5-C6-C9-C10 -62°", "delta_e_kcal_per_mol": 1.52}
{"conformer": "4", "shape": "C1-C2-C3-Cl4 111°; C2-C3-C5-C6 -69°; C3-C5-C6-C7 -180°; C5-C6-C7-C8 2°; C5-C6-C9-C10 111°", "delta_e_kcal_per_mol": 1.69}
{"conformer": "5", "shape": "C1-C2-C3-Cl4 111°; C2-C3-C5-C6 -70°; C3-C5-C6-C7 -180°; C5-C6-C7-C8 -116°; C5-C6-C9-C10 -61°", "delta_e_kcal_per_mol": 2.23}